Computed acidities (gas phase, 298.15 K, machine-learned potential, ±2 kJ/mol):

CC(C)c1cccc(CCCO)c1:

ion formed	atom	deprotonation enthalpy (kJ/mol)
CC(C)c1cccc(CCC[O-])c1	O	1543.1

CC(C)c1cccc(CS)c1:

ion formed	atom	deprotonation enthalpy (kJ/mol)
CC(C)c1cccc(C[S-])c1	S	1464.7

CCCc1cccc(CC(=O)O)c1:

ion formed	atom	deprotonation enthalpy (kJ/mol)
CCCc1cccc(CC(=O)[O-])c1	O	1425.9
CCCc1cccc([CH-]C(=O)O)c1	C	1464.0

CCCc1cccc(OC(C)=O)c1:

ion formed	atom	deprotonation enthalpy (kJ/mol)
[CH2-]C(=O)Oc1cccc(CCC)c1	C	1515.8

CCCc1cccc(S(C)(=O)=O)c1:

ion formed	atom	deprotonation enthalpy (kJ/mol)
[CH2-]S(=O)(=O)c1cccc(CCC)c1	C	1522.6